**Tautomeric equilibria, computed (isolated molecules, 298.15 K, from a machine-learned potential, ±0.6 kcal/mol)**

tautomer A,tautomer B,ΔH (A to B) (kcal/mol),ΔG (A to B) (kcal/mol),B at equilibrium (%)
C=CC(C#N)OC(=O)CS(C)(=O)=O,C=CC(C#N)OC(O)=CS(C)(=O)=O,15.8,16.2,<1
CS(=O)(=O)c1cc(C(N)=O)oc1C(=O)O,CS(=O)(=O)c1cc(C(=N)O)oc1C(=O)O,12.5,12.9,<1